## Reaction thermochemistry (computed, isolated molecules, 298.15 K, from a machine-learned potential, ±0.8 kcal/mol)

reaction: ΔH (kcal/mol)
- CC(=O)NC(Cl)Cc1ccncc1 + C = CC(=O)NC(C)Cl + Cc1ccncc1: 2.4
- CC(=O)NC(Cl)Cc1ccncc1 + C = CC + O=CNC(Cl)Cc1ccncc1: 9.5
- CC(=O)NC(Cl)Cc1ccncc1 + O[N+](=O)[O-] = CC(=O)NC(Cl)Cc1ccncc1[N+](=O)[O-] + O: -27.3
- CC(=O)NC(Cl)Cc1ccncc1 + O = CC(=O)NC(O)Cc1ccncc1 + Cl: -0.6
- CC(=O)NCC(Cl)NC(C)=O + O = CC(=O)NC(Cl)CN + CC(=O)O: 6.0
- CC(=O)NCC(Cl)NC(C)=O + ClCl = CC(=O)NCC(Cl)NC(=O)CCl + Cl: -24.0
- CC(=O)NCC(Cl)NC(C)=O + ClCl = CC(=O)NC(Cl)CNC(=O)CCl + Cl: -25.9
- CC(=O)NCC(Cl)NC(C)=O + O = CC(=O)NCC(O)NC(C)=O + Cl: 0.9
- CC(=O)NCC(Cl)c1ccc(F)cc1 + O[N+](=O)[O-] = CC(=O)NCC(Cl)c1ccc(F)cc1[N+](=O)[O-] + O: -25.5
- CC(=O)NCC(Cl)c1ccc(F)cc1 + C = CCNC(C)=O + Fc1ccc(CCl)cc1: 7.0
- CC(=O)NCC(Cl)c1ccc(F)cc1 + ClCl = CC(=O)NCC(Cl)c1ccc(F)cc1Cl + Cl: -27.6
- CC(=O)NCC(Cl)c1ccc(F)cc1 + ClCl = O=C(CCl)NCC(Cl)c1ccc(F)cc1 + Cl: -26.5